Calculated positions (Å), relaxed molecules. Atoms in the order of the SMILES, hydrogens last

atom  x (Å)   y (Å)   z (Å)
C1    1.884   0.798   1.942
O2    1.079   0.928   0.768
C3    0.253   -0.072  0.403
C4    0.198   -1.308  1.250
C5    -0.727  -2.463  0.849
O6    -0.747  -3.443  1.544
O7    -1.464  -2.338  -0.241
N8    -0.454  0.052   -0.645
C9    -0.334  1.278   -1.400
C10   -1.249  1.218   -2.595
F11   -2.528  1.080   -2.236
F12   -1.148  2.346   -3.306
F13   -0.947  0.201   -3.403
H14   2.445   1.724   2.006
H15   2.572   -0.038  1.856
H16   1.267   0.686   2.831
H17   -0.087  -1.038  2.268
H18   1.196   -1.740  1.330
H19   -1.280  -1.454  -0.645
H20   -0.613  2.150   -0.807
H21   0.683   1.431   -1.765

Bonds of each atom but hydrogen, with their lengths:
C1: O2 1.429, H14 1.085, H15 1.086, H16 1.088
O2: C1 1.429, C3 1.347
C3: O2 1.347, C4 1.499, N8 1.270
C4: C3 1.499, C5 1.533, H17 1.091, H18 1.090
C5: C4 1.533, O6 1.202, O7 1.322
O6: C5 1.202
O7: C5 1.322, H19 0.989
N8: C3 1.270, C9 1.445
C9: N8 1.445, C10 1.506, H20 1.091, H21 1.091
C10: C9 1.506, F11 1.336, F12 1.337, F13 1.334
F11: C10 1.336
F12: C10 1.337
F13: C10 1.334

Double bonds: C3=N8, C5=O6

C3=N8 Z: O2 and C9 on the same side

SMILES: CO/C(CC(=O)O)=N\CC(F)(F)F


atom  x (Å)   y (Å)   z (Å)
C1    -3.057  -1.001  -3.740
O2    -1.743  -0.604  -3.427
C3    -1.726  0.370   -2.406
C4    -0.286  0.738   -2.109
C5    0.505   -0.435  -1.624
C6    1.189   -0.470  -0.483
O7    1.299   0.637   0.324
C8    1.383   0.417   1.675
C9    0.853   -0.713  2.290
C10   0.957   -0.843  3.673
C11   1.572   0.142   4.434
C12   2.086   1.273   3.804
C13   1.996   1.414   2.427
H14   -3.556  -1.430  -2.866
H15   -3.650  -0.154  -4.100
H16   -2.994  -1.752  -4.522
H17   -2.212  -0.026  -1.505
H18   -2.285  1.257   -2.728
H19   -0.267  1.534   -1.366
H20   0.159   1.131   -3.026
H21   0.527   -1.322  -2.240
H22   1.747   -1.336  -0.153
H23   0.350   -1.468  1.705
H24   0.545   -1.719  4.152
H25   1.647   0.034   5.506
H26   2.565   2.046   4.387
H27   2.394   2.280   1.920

Bonds of each atom but hydrogen, with their lengths:
C1: O2 1.408, H14 1.094, H15 1.095, H16 1.086
O2: C1 1.408, C3 1.411
C3: O2 1.411, C4 1.516, H17 1.098, H18 1.097
C4: C3 1.516, C5 1.496, H19 1.089, H20 1.092
C5: C4 1.496, C6 1.331, H21 1.080
C6: C5 1.331, O7 1.374, H22 1.082
O7: C6 1.374, C8 1.371
C8: O7 1.371, C9 1.391, C13 1.391
C9: C8 1.391, C10 1.393, H23 1.079
C10: C9 1.393, C11 1.388, H24 1.080
C11: C10 1.388, C12 1.393, H25 1.080
C12: C11 1.393, C13 1.387, H26 1.080
C13: C8 1.391, C12 1.387, H27 1.080

Double bond: C5=C6
Aromatic bonds: C8:C9, C8:C13, C9:C10, C10:C11, C11:C12, C12:C13

C5=C6 Z: C4 and O7 on the same side

SMILES: COCC/C=C\Oc1ccccc1


atom  x (Å)   y (Å)   z (Å)
C1    -3.471  -0.709  -0.837
C2    -3.010  0.025   0.182
C3    -1.614  0.271   0.454
C4    -0.985  0.981   1.430
C5    0.419   0.862   1.191
C6    0.545   0.087   0.084
C7    1.672   -0.438  -0.728
C8    3.043   -0.087  -0.221
O9    3.319   0.521   0.777
O10   3.982   -0.567  -1.063
O11   -0.685  -0.282  -0.380
H12   -4.532  -0.852  -0.977
H13   -2.798  -1.173  -1.543
H14   -3.697  0.484   0.881
H15   -1.470  1.522   2.225
H16   1.229   1.282   1.756
H17   1.601   -0.079  -1.757
H18   1.618   -1.526  -0.792
H19   4.835   -0.321  -0.683

Bonds of each atom but hydrogen, with their lengths:
C1: C2 1.338, H12 1.080, H13 1.080
C2: C1 1.338, C3 1.443, H14 1.082
C3: C2 1.443, C4 1.361, O11 1.365
C4: C3 1.361, C5 1.429, H15 1.077
C5: C4 1.429, C6 1.357, H16 1.073
C6: C5 1.357, C7 1.485, O11 1.365
C7: C6 1.485, C8 1.503, H17 1.092, H18 1.091
C8: C7 1.503, O9 1.201, O10 1.349
O9: C8 1.201
O10: C8 1.349, H19 0.966
O11: C3 1.365, C6 1.365

Double bonds: C1=C2, C8=O9
Aromatic bonds: C3:C4, C3:O11, C4:C5, C5:C6, C6:O11

SMILES: C=Cc1ccc(CC(=O)O)o1


atom  x (Å)   y (Å)   z (Å)
C1    -3.650  1.174   -1.531
C2    -2.851  1.169   -0.252
O3    -3.319  0.756   0.787
C4    -1.420  1.665   -0.359
C5    -0.840  2.141   0.990
C6    0.391   1.268   1.252
C7    0.066   -0.041  0.529
C8    1.212   -1.000  0.359
C9    2.390   -0.615  -0.285
C10   3.441   -1.509  -0.446
C11   3.331   -2.812  0.033
C12   2.165   -3.208  0.675
C13   1.116   -2.307  0.835
C14   -0.533  0.468   -0.787
H15   -3.905  2.205   -1.779
H16   -3.059  0.781   -2.359
H17   -4.560  0.597   -1.407
H18   -1.390  2.444   -1.122
H19   -1.586  1.973   1.764
H20   -0.601  3.202   0.974
H21   1.283   1.713   0.805
H22   0.592   1.120   2.313
H23   -0.728  -0.546  1.087
H24   2.492   0.395   -0.661
H25   4.345   -1.192  -0.946
H26   4.148   -3.508  -0.093
H27   2.070   -4.217  1.051
H28   0.210   -2.620  1.336
H29   -1.082  -0.308  -1.324
H30   0.269   0.813   -1.441

Bonds of each atom but hydrogen, with their lengths:
C1: C2 1.508, H15 1.091, H16 1.091, H17 1.085
C2: C1 1.508, O3 1.212, C4 1.518
O3: C2 1.212
C4: C2 1.518, C5 1.544, C14 1.550, H18 1.091
C5: C4 1.544, C6 1.532, H19 1.088, H20 1.088
C6: C5 1.532, C7 1.530, H21 1.092, H22 1.090
C7: C6 1.530, C8 1.504, C14 1.533, H23 1.094
C8: C7 1.504, C9 1.397, C13 1.394
C9: C8 1.397, C10 1.389, H24 1.083
C10: C9 1.389, C11 1.393, H25 1.081
C11: C10 1.393, C12 1.389, H26 1.081
C12: C11 1.389, C13 1.392, H27 1.081
C13: C8 1.394, C12 1.392, H28 1.082
C14: C4 1.550, C7 1.533, H29 1.092, H30 1.091

Double bond: C2=O3
Aromatic bonds: C8:C9, C8:C13, C9:C10, C10:C11, C11:C12, C12:C13

C7 [C@H]: H23, C8, C14 anticlockwise seen from C6

SMILES: CC(=O)[C@H]1CC[C@H](c2ccccc2)C1


atom  x (Å)   y (Å)   z (Å)
C1    -0.211  -2.382  -2.320
O2    0.786   -1.403  -1.985
C3    0.455   -0.608  -0.970
O4    -0.571  -0.670  -0.343
C5    1.555   0.377   -0.684
N6    1.403   1.377   0.075
C7    0.154   1.683   0.664
O8    -0.630  2.413   0.115
C9    -0.019  1.161   2.081
N10   -1.390  1.154   2.534
H11   -0.375  -3.045  -1.476
H12   0.192   -2.924  -3.167
H13   -1.143  -1.889  -2.579
H14   2.518   0.191   -1.148
H15   0.398   0.157   2.141
H16   0.587   1.795   2.732
H17   -1.787  2.077   2.400
H18   -1.924  0.539   1.934

Bonds of each atom but hydrogen, with their lengths:
C1: O2 1.437, H11 1.086, H12 1.083, H13 1.086
O2: C1 1.437, C3 1.331
C3: O2 1.331, O4 1.204, C5 1.504
O4: C3 1.204
C5: C3 1.504, N6 1.265, H14 1.085
N6: C5 1.265, C7 1.414
C7: N6 1.414, O8 1.204, C9 1.520
O8: C7 1.204
C9: C7 1.520, N10 1.444, H15 1.089, H16 1.092
N10: C9 1.444, H17 1.014, H18 1.012

Double bonds: C3=O4, C5=N6, C7=O8

C5=N6 Z: C3 and C7 on the same side

SMILES: COC(=O)/C=N\C(=O)CN


atom  x (Å)   y (Å)   z (Å)
O1    -1.814  -1.271  -0.342
C2    -0.730  -1.276  0.560
C3    0.446   -0.449  0.098
C4    0.362   0.437   -1.112
C5    -0.027  1.863   -0.771
Cl6   -1.653  1.967   -0.014
N7    1.563   -0.436  0.717
O8    1.511   -1.268  1.851
H9    -2.226  -0.403  -0.299
H10   -0.404  -2.310  0.660
H11   -1.025  -0.939  1.556
H12   -0.339  0.014   -1.829
H13   1.348   0.481   -1.574
H14   0.663   2.291   -0.051
H15   -0.071  2.485   -1.659
H16   2.397   -1.185  2.207

Bonds of each atom but hydrogen, with their lengths:
O1: C2 1.410, H9 0.962
C2: O1 1.410, C3 1.510, H10 1.089, H11 1.092
C3: C2 1.510, C4 1.502, N7 1.277
C4: C3 1.502, C5 1.517, H12 1.088, H13 1.090
C5: C4 1.517, Cl6 1.797, H14 1.085, H15 1.085
Cl6: C5 1.797
N7: C3 1.277, O8 1.407
O8: N7 1.407, H16 0.958

Double bond: C3=N7

C3=N7 Z: C2 and O8 on the same side

SMILES: OC/C(CCCl)=N\O